Calculated positions (pm), relaxed molecules. Atoms in no particular order

atom	x (pm)	y (pm)	z (pm)
H1	35.8	157.0	71.2
H2	106.6	-237.7	-39.3
C3	62.4	58.1	108.9
N4	95.2	-173.0	37.7
H5	181.4	-171.4	90.9
H6	-19.4	22.9	171.7
H7	297.2	-10.9	354.3
H8	129.3	-83.7	326.8
H9	380.2	160.4	212.7
C10	-327.6	-25.9	-186.5
C11	-98.4	47.3	-185.8
N12	-566.2	-17.2	-287.4
C13	-71.1	-37.0	-78.3
C14	206.4	-14.5	295.6
H15	326.6	147.8	44.7
C16	168.3	5.6	-109.4
H17	-151.3	-181.6	57.8
N18	249.6	37.6	-185.2
H19	252.1	265.5	151.1
H20	-19.7	108.1	-228.4
C21	189.8	64.7	189.2
C22	-300.9	-110.6	-78.8
C23	-459.6	-20.9	-242.4
C24	66.1	-39.3	-11.7
H25	-247.1	118.2	-323.6
H26	-379.9	-171.9	-38.0
C27	-173.1	-115.8	-25.1
C28	-226.0	53.2	-240.0
C29	293.5	164.6	147.1

Bonds of each atom but hydrogen, with their lengths:
C3: H1 109.1, H6 109.0, C21 150.7, C24 155.1
N4: H2 101.2, H5 101.3, C24 145.5
C10: C22 139.6, C23 143.4, C28 139.4
C11: C13 139.3, H20 108.2, C28 138.8
N12: C23 115.8
C13: C11 139.3, C24 152.5, C27 139.4
C14: H7 108.2, H8 108.2, C21 133.7
C16: N18 115.7, C24 148.3
N18: C16 115.7
C21: C3 150.7, C14 133.7, C29 150.0
C22: C10 139.6, H26 108.0, C27 138.7
C23: C10 143.4, N12 115.8
C24: C3 155.1, N4 145.5, C13 152.5, C16 148.3
C27: C13 139.4, H17 108.1, C22 138.7
C28: C10 139.4, C11 138.8, H25 108.0
C29: H9 108.8, H15 108.9, H19 109.1, C21 150.0

Double bond: C14=C21
Triple bonds: N12#C23, C16#N18
Aromatic bonds: C10:C22, C10:C28, C11:C13, C11:C28, C13:C27, C22:C27

SMILES: C=C(C)C[C@](N)(C#N)c1ccc(C#N)cc1

Atoms in the order of the SMILES: C14, C21, C29, C3, C24, N4, C16, N18, C13, C27, C22, C10, C23, N12, C28, C11

---

atom	x (pm)	y (pm)	z (pm)
P1	61.7	210.7	147.6
C2	8.9	-197.4	28.5
C3	57.8	-119.3	-76.2
H4	-238.3	-8.3	-198.5
C5	205.4	-103.3	-96.4
O6	350.9	226.5	27.6
H7	-164.7	-267.7	133.1
H8	-405.5	-50.2	28.1
H9	319.6	231.2	120.6
H10	259.4	-192.2	-65.1
H11	78.2	-251.1	92.1
O12	179.1	223.3	234.3
C13	-32.8	-51.6	-157.9
C14	-366.8	-146.9	-4.0
C15	-219.0	-139.0	-29.5
O16	-39.0	330.3	155.1
H17	-12.7	8.9	127.2
P18	247.7	152.4	-61.6
C19	-169.3	-61.7	-134.7
C20	-128.1	-206.9	51.5
O21	257.5	2.7	-12.5
H22	-420.4	-175.8	-94.3
O23	103.6	201.0	-5.2
H24	229.3	-80.4	-200.1
H25	4.4	10.3	-238.6
O26	255.9	172.4	-204.7
O27	-36.2	91.9	171.1
H28	2.8	409.9	188.9
H29	-389.2	-219.7	73.6

Bonds of each atom but hydrogen, with their lengths:
P1: O12 146.5, O16 156.5, O23 158.7, O27 155.7
C2: C3 139.5, H11 108.3, C20 139.2
C3: C2 139.5, C5 149.8, C13 139.5
C5: C3 149.8, H10 108.6, O21 144.9, H24 108.9
O6: H9 98.2, P18 155.2
O12: P1 146.5
C13: C3 139.5, C19 138.8, H25 108.3
C14: H8 109.0, C15 150.2, H22 108.9, H29 108.7
C15: C14 150.2, C19 139.7, C20 139.4
O16: P1 156.5, H28 96.1
P18: O6 155.2, O21 157.9, O23 162.2, O26 144.7
C19: H4 108.1, C13 138.8, C15 139.7
C20: C2 139.2, H7 108.1, C15 139.4
O21: C5 144.9, P18 157.9
O23: P1 158.7, P18 162.2
O26: P18 144.7
O27: P1 155.7, H17 96.8

Double bonds: P1=O12, P18=O26
Aromatic bonds: C2:C3, C2:C20, C3:C13, C13:C19, C15:C19, C15:C20

SMILES: Cc1ccc(CO[P@](=O)(O)OP(=O)(O)O)cc1

Atoms in the order of the SMILES: C14, C15, C20, C2, C3, C5, O21, P18, O26, O6, O23, P1, O12, O27, O16, C13, C19

---

atom	x (pm)	y (pm)	z (pm)
N1	111.2	-10.5	1.9
C2	106.2	190.0	-165.2
F3	68.3	-108.2	212.4
H4	-195.0	113.9	44.5
H5	77.9	-211.6	40.8
C6	125.2	-124.4	86.1
C7	-231.2	-203.4	20.5
C8	-183.9	-95.5	45.6
H9	-273.9	-298.2	-0.8
H10	129.9	105.3	-229.1
O11	-8.3	161.2	-84.9
H12	192.1	211.7	-102.2
H13	-106.0	44.2	180.6
C14	-125.6	35.4	73.9
H15	230.9	-142.7	102.9
C16	3.5	55.9	-2.5
H17	78.6	276.6	-224.4

Bonds of each atom but hydrogen, with their lengths:
N1: C6 142.3, C16 126.6
C2: H10 108.7, O11 142.8, H12 108.7, H17 108.5
F3: C6 139.5
C6: N1 142.3, F3 139.5, H5 109.1, H15 108.6
C7: C8 120.5, H9 106.1
C8: C7 120.5, C14 146.1
O11: C2 142.8, C16 134.2
C14: H4 108.8, C8 146.1, H13 108.8, C16 151.4
C16: N1 126.6, O11 134.2, C14 151.4

Double bond: N1=C16
Triple bond: C7#C8

SMILES: C#CC/C(=N\CF)OC

Atoms in the order of the SMILES: C7, C8, C14, C16, N1, C6, F3, O11, C2

---

atom	x (pm)	y (pm)	z (pm)
C1	47.2	-236.3	18.8
O2	-159.9	281.1	104.8
H3	52.5	145.5	158.5
H4	90.8	-423.6	107.4
C5	26.9	139.3	52.8
O6	-85.9	268.2	-107.1
C7	-16.2	-2.3	21.6
C8	138.2	-354.3	37.9
C9	-83.4	237.3	23.1
H10	-186.9	449.1	-93.0
C11	-194.1	354.0	-145.2
N12	375.1	-288.9	126.9
O13	-71.6	-274.1	-25.8
H14	-183.9	367.9	-252.2
H15	115.9	162.3	-5.8
H16	-289.1	307.0	-121.2
O17	-129.9	-25.4	-20.0
C18	80.9	-107.4	43.6
H19	147.8	-406.4	-57.3
H20	179.6	-83.5	80.1
H21	-124.7	-190.8	-35.3
C22	270.6	-318.5	87.5

Bonds of each atom but hydrogen, with their lengths:
C1: C8 150.2, O13 132.4, C18 135.5
O2: C9 120.2
C5: H3 108.9, C7 151.3, C9 150.5, H15 109.0
O6: C9 133.8, C11 143.2
C7: C5 151.3, O17 123.3, C18 144.8
C8: C1 150.2, H4 109.0, H19 108.9, C22 145.8
C9: O2 120.2, C5 150.5, O6 133.8
C11: O6 143.2, H10 108.7, H14 108.4, H16 108.7
N12: C22 115.5
O13: C1 132.4, H21 99.2
O17: C7 123.3
C18: C1 135.5, C7 144.8, H20 107.9
C22: C8 145.8, N12 115.5

Double bonds: C1=C18, O2=C9, C7=O17
Triple bond: N12#C22

SMILES: COC(=O)CC(=O)/C=C(\O)CC#N

Atoms in the order of the SMILES: C11, O6, C9, O2, C5, C7, O17, C18, C1, O13, C8, C22, N12